**Geometry, computed (gas phase, Å, at the energy minimum)**

23
C10H11NO
H 2.0382 -2.1970 -2.1229
H -0.5802 -2.0435 -2.9986
N -0.8528 1.8356 3.2169
C -1.4359 0.7043 1.1761
C -1.7459 1.2572 2.4144
H 0.7469 -2.8353 -1.1123
H -1.4358 0.2545 -1.9575
H 0.4761 -0.6547 -3.2285
C 1.1159 -1.9351 -1.6102
H 1.8569 1.4077 1.2641
C 0.8185 1.3531 1.5542
C -0.1215 0.7455 0.7219
H 0.7637 0.9782 -1.1871
C 1.3797 -0.9082 -0.5213
C 0.0278 -1.3077 -2.4779
H -1.3996 -1.1368 -0.8744
O 2.2917 -0.9331 0.2640
C 0.4082 1.8715 2.7739
H -2.7661 1.2351 2.7758
C 0.2902 0.1768 -0.6051
H 1.1280 2.3414 3.4316
H -2.2233 0.2618 0.5837
C -0.7806 -0.4715 -1.4806
SMILES: O=C1CCC[C@H]1c1ccncc1